Calculated electron affinities of radicals (isolated molecules, 298.15 K, from a machine-learned potential, ±0.02 eV)

radical: anion; electron affinity (eV)
- CC(=O)NC1CCN([NH])C1: CC(=O)NC1CCN([NH-])C1; 0.492
- CC(=O)NC1CCN(C[NH])C1: CC(=O)NC1CCN(C[NH-])C1; 1.352
- [CH2]C(=O)NC1CCN(C)C1: [CH2-]C(=O)NC1CCN(C)C1; 1.525
- [CH2]C(=O)NC1CCN(C(C)(C)C)C1: [CH2-]C(=O)NC1CCN(C(C)(C)C)C1; 1.575
- [CH2]C(=O)NC1CCN(N)C1: [CH2-]C(=O)NC1CCN(N)C1; 1.632
- [CH2]C(=O)NC1CCN(CN)C1: [CH2-]C(=O)NC1CCN(CN)C1; 1.649
- [CH2]C(=O)NC1CCN(Cc2ccccc2)C1: [CH2-]C(=O)NC1CCN(Cc2ccccc2)C1; 1.656
- [CH2]C(=O)NC1CCN(OC(C)=O)C1: [CH2-]C(=O)NC1CCN(OC(C)=O)C1; 1.754
- [CH2]C(=O)NC1CCN(C(F)(F)F)C1: [CH2-]C(=O)NC1CCN(C(F)(F)F)C1; 1.839
- [CH2]C(=O)NC1CCN(Cl)C1: [CH2-]C(=O)NC1CCN(Cl)C1; 1.879
- [CH2]C(=O)NC1CCN(C=O)C1: [CH2-]C(=O)NC1CCN(C=O)C1; 1.964
- [CH2]C(=O)NC1CCN(O)C1: [CH2-]C(=O)NC1CCN(O)C1; 1.974
- [CH2]C(=O)NC1CCN(CO)C1: [CH2-]C(=O)NC1CCN(CO)C1; 2.029
- [CH2]C(=O)NC1CCN([N+](=O)[O-])C1: [CH2-]C(=O)NC1CCN([N+](=O)[O-])C1; 2.032
- [CH2]C(=O)ON1CCC(NC(C)=O)C1: [CH2-]C(=O)ON1CCC(NC(C)=O)C1; 2.412
- CC(=O)[N]C1CCN(C)C1: CC(=O)[N-]C1CCN(C)C1; 2.757
- CC(=O)[N]C1CCN(C(C)(C)C)C1: CC(=O)[N-]C1CCN(C(C)(C)C)C1; 2.797
- CC(=O)[N]C1CCN(CN)C1: CC(=O)[N-]C1CCN(CN)C1; 2.826
- CC(=O)[N]C1CCN(Cc2ccccc2)C1: CC(=O)[N-]C1CCN(Cc2ccccc2)C1; 2.838
- CC(=O)[N]C1CCN(N)C1: CC(=O)[N-]C1CCN(N)C1; 2.844
- CC(=O)[N]C1CCN(Cl)C1: CC(=O)[N-]C1CCN(Cl)C1; 2.994
- CC(=O)NC1CCN(C[O])C1: CC(=O)NC1CCN(C[O-])C1; 3.044
- CC(=O)[N]C1CCN(O)C1: CC(=O)[N-]C1CCN(O)C1; 3.068
- CC(=O)[N]C1CCN(C(F)(F)F)C1: CC(=O)[N-]C1CCN(C(F)(F)F)C1; 3.103
- CC(=O)[N]C1CCN(CO)C1: CC(=O)[N-]C1CCN(CO)C1; 3.170
- CC(=O)[N]C1CCN(C=O)C1: CC(=O)[N-]C1CCN(C=O)C1; 3.193
- CC(=O)[N]C1CCN([N+](=O)[O-])C1: CC(=O)[N-]C1CCN([N+](=O)[O-])C1; 3.320